Reaction enthalpies from bond strengths, calculated (gas phase, 298.15 K, bond dissociation enthalpies in kJ/mol, ±3 kJ/mol):

O=[N+]([O-])CCCCCCc1ccccc1 + Cl → ClCCCCCCc1ccccc1 + O=[NH+][O-]: ΔH 44.1 kJ/mol
  broken: C-N in O=[N+]([O-])CCCCCCc1ccccc1 263.0, Cl-H in Cl 431.1
  formed: C-Cl in ClCCCCCCc1ccccc1 355.5, N-H in O=[NH+][O-] 294.5

O=[N+]([O-])CC=Cc1cccc(Cl)c1 + BrBr → Clc1cccc(Br)c1 + O=[N+]([O-])CC=CBr: ΔH 6.4 kJ/mol
  broken: C-C in O=[N+]([O-])CC=Cc1cccc(Cl)c1 490.5, Br-Br in BrBr 192.5
  formed: C-Br in Clc1cccc(Br)c1 341.2, C-Br in O=[N+]([O-])CC=CBr 335.4